Calculated tautomers (isolated molecules, 298.15 K, ±0.4 kcal/mol)

tautomer A	tautomer B	ΔH (A to B) (kcal/mol)	ΔG (A to B) (kcal/mol)	B at equilibrium (%)
CC(C)c1ccn[nH]1	CC(C)c1cc[nH]n1	-0.7	-0.7	75